## Bond lengths and angles of O=Cc1cccc(C(=O)CS)c1 (calculated, isolated molecules, atoms numbered as in the SMILES, hydrogens last)

bond,length (Å)
O1=C2,1.209
C2-C3,1.480
C3:C4,1.398
C4:C5,1.385
C5:C6,1.394
C6:C7,1.394
C7-C8,1.493
C8=O9,1.214
C8-C10,1.512
C10-S11,1.816
C7:C12,1.396
C12:C3,1.387
C2-H13,1.104
C4-H14,1.081
C5-H15,1.080
C6-H16,1.080
C10-H17,1.088
C10-H18,1.085
S11-H19,1.338
C12-H20,1.083

angle,value (degrees)
O1-C2-C3,124.0
C2-C3-C4,120.4
C2-C3-C12,119.4
C4-C3-C12,120.2
C3-C4-C5,119.7
C4-C5-C6,120.1
C5-C6-C7,120.5
C6-C7-C8,123.0
C6-C7-C12,119.1
C8-C7-C12,117.8
C7-C8-O9,120.8
C7-C8-C10,119.8
O9-C8-C10,119.4
C8-C10-S11,110.5